Molecules in contact, calculated (isolated molecules, best geometry found, against the relaxed molecules far apart, ±0.4 kJ/mol):

pair: interaction energy (kJ/mol), closest contact
CC(=O)O with COC: -39, H···O 1.73 Å

17
CC(=O)O and COC, interaction energy -39 kJ/mol
C -3.019 -1.543 -0.449
C -1.593 -1.079 -0.436
O -0.737 -1.468 -1.195
O -1.371 -0.175 0.521
H -3.152 -2.295 -1.218
H -3.280 -1.950 0.525
H -3.675 -0.695 -0.637
H -0.426 0.089 0.481
C 1.731 1.708 1.192
O 1.233 0.593 0.484
C 2.034 0.271 -0.639
H 1.063 1.889 2.029
H 2.737 1.507 1.567
H 1.761 2.593 0.552
H 1.558 -0.567 -1.137
H 3.043 -0.001 -0.318
H 2.094 1.122 -1.322